Bond lengths and angles (computed, isolated molecules, atoms numbered as in the SMILES, hydrogens last)

**CC(C)CC(=O)Nc1cccc(CN)c1**

bond: length (Å)
- C1-C2: 1.522
- C2-C3: 1.523
- C2-C4: 1.526
- C4-C5: 1.516
- C5=O6: 1.217
- C5-N7: 1.368
- N7-C8: 1.407
- C8:C9: 1.395
- C9:C10: 1.391
- C10:C11: 1.388
- C11:C12: 1.394
- C12-C13: 1.508
- C13-N14: 1.461
- C12:C15: 1.388
- C15:C8: 1.396

angle: value (degrees)
- C1-C2-C3: 111.0
- C1-C2-C4: 110.1
- C3-C2-C4: 110.7
- C2-C4-C5: 112.1
- C4-C5-O6: 121.7
- C4-C5-N7: 114.3
- O6-C5-N7: 124.0
- C5-N7-C8: 129.0
- N7-C8-C9: 123.4
- N7-C8-C15: 116.5
- C9-C8-C15: 120.1
- C8-C9-C10: 118.6
- C9-C10-C11: 121.4
- C10-C11-C12: 120.0

**CC(C)CC(=O)Nc1cccc(CO)c1**

bond: length (Å)
- C1-C2: 1.522
- C2-C3: 1.523
- C2-C4: 1.526
- C4-C5: 1.516
- C5=O6: 1.216
- C5-N7: 1.369
- N7-C8: 1.406
- C8:C9: 1.396
- C9:C10: 1.391
- C10:C11: 1.389
- C11:C12: 1.393
- C12-C13: 1.508
- C13-O14: 1.418
- C12:C15: 1.389
- C15:C8: 1.396

angle: value (degrees)
- C1-C2-C3: 111.0
- C1-C2-C4: 110.1
- C3-C2-C4: 110.8
- C2-C4-C5: 112.0
- C4-C5-O6: 121.8
- C4-C5-N7: 114.3
- O6-C5-N7: 123.9
- C5-N7-C8: 128.9
- N7-C8-C9: 123.4
- N7-C8-C15: 116.7
- C9-C8-C15: 119.9
- C8-C9-C10: 118.8
- C9-C10-C11: 121.3
- C10-C11-C12: 119.8

**CC(C)c1cccc(NC(=O)CO)c1**

bond: length (Å)
- C1-C2: 1.527
- C2-C3: 1.528
- C2-C4: 1.511
- C4:C5: 1.391
- C5:C6: 1.392
- C6:C7: 1.384
- C7:C8: 1.397
- C8-N9: 1.410
- N9-C10: 1.356
- C10=O11: 1.219
- C10-C12: 1.523
- C12-O13: 1.395
- C8:C14: 1.391
- C14:C4: 1.397

angle: value (degrees)
- C1-C2-C3: 110.7
- C1-C2-C4: 111.5
- C3-C2-C4: 111.1
- C2-C4-C5: 120.8
- C2-C4-C14: 119.8
- C5-C4-C14: 119.5
- C4-C5-C6: 120.4
- C5-C6-C7: 120.2
- C6-C7-C8: 119.7
- C7-C8-N9: 116.9
- C7-C8-C14: 120.2
- N9-C8-C14: 122.9
- C8-N9-C10: 129.1
- N9-C10-O11: 125.6